# Tautomeric equilibria (calculated, isolated molecules, 298.15 K, ±0.6 kcal/mol)

tautomer A	tautomer B	ΔH (A to B) (kcal/mol)	ΔG (A to B) (kcal/mol)	B at equilibrium (%)
CC(=O)Nc1ccc(C(=O)O)cc1	CC(=O)N=C1C=CC(C(=O)O)C=C1	35.7	35.5	<1
CC(=O)Nc1ccc(C(=O)O)cc1	C=C(O)Nc1ccc(C(=O)O)cc1	23.8	24.5	<1
CC(=O)Nc1ccc(C(=O)O)cc1	CC(O)=Nc1ccc(C(=O)O)cc1	9.8	10.3	<1
CC(=O)Nc1ccc(C(=O)O)cc1	C=C(O)N=C1C=CC(C(=O)O)C=C1	52.1	52.8	<1
CC(C)c1ccc2nc([N+](=O)[O-])[nH]c2c1	CC(C)c1ccc2[nH]c([N+](=O)[O-])nc2c1	0.2	0.2	42
O=C(c1ccnnc1)C1CCC2NCSCC21	OC(=C1CCC2NCSCC12)c1ccnnc1	9.5	9.4	<1
NS(=O)(=O)c1n[nH]c2ccncc12	NS(=O)(=O)c1[nH]nc2ccncc12	3.5	3.7	<1
NS(=O)(=O)c1n[nH]c2ccncc12	NS(=O)(=O)c1nnc2cc[nH]cc1-2	10.5	10.5	<1
CSCC(=O)C=CCC(F)(F)F	CSCC(=O)CC=CC(F)(F)F	3.4	3.4	<1
CSCC(=O)C=CCC(F)(F)F	CSC=C(O)CC=CC(F)(F)F	9.6	9.9	<1
CSCC(=O)C=CCC(F)(F)F	CSCC(O)=CC=CC(F)(F)F	6.0	6.5	<1
CSCC(=O)C=CCC(F)(F)F	CSC=C(O)C=CCC(F)(F)F	4.1	4.4	<1